Isomers, calculated (isolated molecules, 298.15 K):

**C9H15NO2 (±2 kJ/mol)**

isomer: enthalpy above the lowest of these (kJ/mol)
- CC(C)(C)[C@@H](C#N)CCC(=O)O: 0.0
- CC(C)(C)C[C@@H](C#N)CC(=O)O: 11.0
- C/N=C(/CCC(=O)O)C1CCC1: 136.7
- C/N=C(\CC(=O)OC)C1CCC1: 187.7

**C5H9NO3SSi (±0.9 kJ/mol)**

- C[S@@](=O)[C@H]1C(=O)NC(=O)[C@@H]1[SiH3]: 0.0
- C[S@@](=O)[C@@H]1C(=O)NC(=O)[C@H]1[SiH3]: 1.8
- C[S@@](=O)[C@H]1C(=O)NC(=O)[C@H]1[SiH3]: 6.1
- C[S@@](=O)[C@@H]1C(=O)NC(=O)[C@@H]1[SiH3]: 10.2